Calculated conformers (gas phase, atoms numbered as in the SMILES, hydrogens last, machine-learned potential, ±0.4 kJ/mol):

**CC(C)(C)[C@@H]1CCC[C@](C(=O)O)(C(C)(C)C)N[C@@H]1C(F)(F)F**

| conformer | shape | ΔE (kJ/mol) |
| --- | --- | --- |
| 1 | C1-C2-C5-C6 46°; C8-C9-C10-O11 150°; C9-C10-O12-H39 -178°; C8-C9-C13-C14 -55°; N17-C18-C19-F20 50° | 0.0 |
| 2 | C1-C2-C5-C6 170°; C8-C9-C10-O11 -28°; C9-C10-O12-H39 178°; C8-C9-C13-C14 -55°; N17-C18-C19-F20 167° | 1.8 |
| 3 | C1-C2-C5-C6 -77°; C8-C9-C10-O11 144°; C9-C10-O12-H39 -177°; C8-C9-C13-C14 -171°; N17-C18-C19-F20 59° | 4.9 |
| 4 | C1-C2-C5-C6 -76°; C8-C9-C10-O11 -10°; C9-C10-O12-H39 -176°; C8-C9-C13-C14 76°; N17-C18-C19-F20 85° | 11.3 |

**CC(C)(C)[C@@H]1CCC[C@](C(=O)O)(C(C)(C)C)N[C@H]1C(F)(F)F**

| conformer | shape | ΔE (kJ/mol) |
| --- | --- | --- |
| 1 | C1-C2-C5-C6 -47°; C8-C9-C10-O11 122°; C9-C10-O12-H39 180°; C8-C9-C13-C14 -76°; N17-C18-C19-F20 56°; hydrogen bond N17-H···O11 2.04 Å | 0.0 |
| 2 | C1-C2-C5-C6 -139°; C8-C9-C10-O11 128°; C9-C10-O12-H39 -180°; C8-C9-C13-C14 170°; N17-C18-C19-F20 -174°; hydrogen bond N17-H···O11 2.07 Å | 11.0 |
| 3 | C1-C2-C5-C6 -166°; C8-C9-C10-O11 161°; C9-C10-O12-H39 -178°; C8-C9-C13-C14 -49°; N17-C18-C19-F20 -60° | 15.2 |
| 4 | C1-C2-C5-C6 -158°; C8-C9-C10-O11 162°; C9-C10-O12-H39 -178°; C8-C9-C13-C14 71°; N17-C18-C19-F20 -59° | 15.4 |
| 5 | C1-C2-C5-C6 54°; C8-C9-C10-O11 132°; C9-C10-O12-H39 -179°; C8-C9-C13-C14 178°; N17-C18-C19-F20 -178°; hydrogen bond N17-H···O11 2.08 Å | 21.6 |

**COC(=O)CC[C@@H](Cl)CCO**

| conformer | shape | ΔE (kJ/mol) |
| --- | --- | --- |
| 1 | C1-O2-C3-O4 0°; O2-C3-C5-C6 -167°; C3-C5-C6-C7 67°; C5-C6-C7-Cl8 61°; C6-C7-C9-C10 175° | 0.0 |
| 2 | C1-O2-C3-O4 0°; O2-C3-C5-C6 -175°; C3-C5-C6-C7 67°; C5-C6-C7-Cl8 61°; C6-C7-C9-C10 175° | 3.6 |
| 3 | C1-O2-C3-O4 0°; O2-C3-C5-C6 -175°; C3-C5-C6-C7 68°; C5-C6-C7-Cl8 63°; C6-C7-C9-C10 176° | 3.8 |
| 4 | C1-O2-C3-O4 0°; O2-C3-C5-C6 -177°; C3-C5-C6-C7 69°; C5-C6-C7-Cl8 66°; C6-C7-C9-C10 -60° | 4.9 |
| 5 | C1-O2-C3-O4 0°; O2-C3-C5-C6 38°; C3-C5-C6-C7 59°; C5-C6-C7-Cl8 63°; C6-C7-C9-C10 -176° | 5.9 |

**FC(F)/C=C/Cc1cccs1**

| conformer | shape | ΔE (kJ/mol) |
| --- | --- | --- |
| 1 | F1-C2-C4-C5 121°; C4-C5-C6-C7 -2°; C5-C6-C7-C8 87° | 0.0 |
| 2 | F1-C2-C4-C5 123°; C4-C5-C6-C7 122°; C5-C6-C7-C8 124° | 0.1 |
| 3 | F1-C2-C4-C5 122°; C4-C5-C6-C7 -4°; C5-C6-C7-C8 91° | 1.8 |
| 4 | F1-C2-C4-C5 -7°; C4-C5-C6-C7 123°; C5-C6-C7-C8 122° | 3.0 |

19
FC(F)/C=C/Cc1cccs1 conformer 1, 0.0 kJ/mol
F -2.93 -0.88 -2.09
C -1.68 -1.41 -2.18
F -1.20 -1.05 -3.41
C -0.81 -0.87 -1.11
C -0.23 -1.66 -0.22
C 0.65 -1.21 0.92
C 0.89 0.26 0.97
C 0.12 1.22 1.58
C 0.61 2.54 1.37
C 1.74 2.56 0.61
S 2.21 0.98 0.14
H -1.77 -2.49 -2.16
H -0.69 0.21 -1.09
H -0.39 -2.74 -0.29
H 1.60 -1.75 0.86
H 0.19 -1.53 1.86
H -0.77 0.98 2.15
H 0.14 3.43 1.77
H 2.32 3.41 0.31

19
FC(F)/C=C/Cc1cccs1 conformer 2, 0.1 kJ/mol
F -1.76 2.53 -2.75
C -0.47 2.07 -2.77
F 0.26 3.03 -3.41
C 0.03 1.88 -1.38
C 0.50 0.71 -0.97
C 1.01 0.45 0.42
C 0.27 -0.66 1.11
C 0.78 -1.81 1.65
C -0.21 -2.64 2.24
C -1.46 -2.11 2.12
S -1.44 -0.61 1.30
H -0.44 1.17 -3.37
H -0.01 2.75 -0.74
H 0.50 -0.14 -1.65
H 2.06 0.16 0.37
H 0.95 1.37 1.00
H 1.84 -2.04 1.63
H -0.01 -3.58 2.71
H -2.40 -2.52 2.46

19
FC(F)/C=C/Cc1cccs1 conformer 3, 1.8 kJ/mol
F -1.02 3.14 -1.69
C -1.52 2.66 -0.51
F -1.40 3.65 0.41
C -0.77 1.44 -0.11
C -0.13 1.32 1.05
C 0.64 0.11 1.49
C 0.59 -1.05 0.55
C 1.45 -1.35 -0.47
C 1.08 -2.51 -1.20
C -0.07 -3.07 -0.72
S -0.69 -2.20 0.62
H -2.58 2.49 -0.67
H -0.78 0.63 -0.84
H -0.15 2.15 1.74
H 1.68 0.40 1.64
H 0.28 -0.19 2.48
H 2.33 -0.75 -0.68
H 1.63 -2.91 -2.03
H -0.57 -3.96 -1.07

19
FC(F)/C=C/Cc1cccs1 conformer 4, 3.0 kJ/mol
F -0.87 0.13 3.61
C 0.47 0.21 3.48
F 0.91 1.16 4.35
C 0.86 0.59 2.09
C -0.01 0.69 1.09
C 0.37 1.06 -0.31
C -0.03 0.02 -1.32
C -0.83 0.17 -2.41
C -1.00 -1.03 -3.16
C -0.32 -2.08 -2.60
S 0.52 -1.61 -1.18
H 0.90 -0.74 3.80
H 1.92 0.77 1.94
H -1.06 0.48 1.27
H -0.13 1.99 -0.59
H 1.45 1.25 -0.36
H -1.28 1.12 -2.68
H -1.59 -1.11 -4.05
H -0.27 -3.09 -2.95

**C[C@@H](CC[C@@H]1C[C@H](C=O)CCO1)[C@]1(C(=O)O)CN[C@@H](O)[C@@H]1Cl**

| conformer | shape | ΔE (kJ/mol) |
| --- | --- | --- |
| 1 | C1-C2-C3-C4 -154°; C2-C3-C4-C5 60°; C3-C4-C5-C6 46°; C6-C7-C8-O9 -124°; C1-C2-C13-C14 -68°; C4 on C5 equatorial; C8 on C7 equatorial | 0.0 |
| 2 | C1-C2-C3-C4 -76°; C2-C3-C4-C5 178°; C3-C4-C5-C6 -177°; C6-C7-C8-O9 28°; C1-C2-C13-C14 -59°; hydrogen bond O20-H···O15 2.19 Å | 4.6 |
| 3 | C1-C2-C3-C4 -64°; C2-C3-C4-C5 176°; C3-C4-C5-C6 57°; C6-C7-C8-O9 107°; C1-C2-C13-C14 -71° | 10.3 |
| 4 | C1-C2-C3-C4 -98°; C2-C3-C4-C5 61°; C3-C4-C5-C6 -179°; C6-C7-C8-O9 -148°; C1-C2-C13-C14 -64° | 13.0 |
| 5 | C1-C2-C3-C4 -66°; C2-C3-C4-C5 -170°; C3-C4-C5-C6 -61°; C6-C7-C8-O9 0°; C1-C2-C13-C14 -61° | 13.2 |

**O=C([C@@H]1C[C@@H]2CCN[C@H]2C[C@H]1NO)[C@@H]1NCCC[C@@H]1Cl**

| conformer | shape | ΔE (kJ/mol) |
| --- | --- | --- |
| 1 | O1-C2-C3-C4 48°; C10-C11-N12-O13 55°; C11-N12-O13-H35 98°; O1-C2-C14-N15 138°; C2 on C3 equatorial; C6 on C5 equatorial; N8 on C9 equatorial; N12 on C11 equatorial; C2 on C14 equatorial; Cl20 on C19 axial; hydrogen bond O13-H···N15 1.95 Å | 0.0 |
| 2 | O1-C2-C3-C4 66°; C10-C11-N12-O13 166°; C11-N12-O13-H35 104°; O1-C2-C14-N15 151°; C2 on C3 equatorial; C6 on C5 equatorial; N8 on C9 equatorial; N12 on C11 equatorial; C2 on C14 equatorial; Cl20 on C19 axial; hydrogen bond N15-H···O13 2.23 Å | 6.5 |
| 3 | O1-C2-C3-C4 87°; C10-C11-N12-O13 56°; C11-N12-O13-H35 122°; O1-C2-C14-N15 -173°; C2 on C3 equatorial; C6 on C5 equatorial; N8 on C9 equatorial; N12 on C11 equatorial; C2 on C14 equatorial; Cl20 on C19 axial | 12.0 |
| 4 | O1-C2-C3-C4 63°; C10-C11-N12-O13 169°; C11-N12-O13-H35 109°; O1-C2-C14-N15 18°; C2 on C3 equatorial; C6 on C5 equatorial; N8 on C9 equatorial; N12 on C11 equatorial; C2 on C14 equatorial; Cl20 on C19 axial | 14.3 |
| 5 | O1-C2-C3-C4 66°; C10-C11-N12-O13 175°; C11-N12-O13-H35 113°; O1-C2-C14-N15 0°; C2 on C3 equatorial; C6 on C5 equatorial; N8 on C9 equatorial; N12 on C11 equatorial; C2 on C14 equatorial; Cl20 on C19 axial | 18.7 |